Reaction thermochemistry (calculated, isolated molecules, 298.15 K, ±0.03 eV):

reaction	type	heat of reaction (eV)	Gibbs energy of reaction (eV)
CC(C)(C)CC(O)C(O)C1CO1 + O (water) ⇌ CC(C)(C)CC(O)C(O)C(O)CO	opening of the epoxide with water	-1.075	-0.575
CC(C)(C)CC(O)C(O)C1CO1 + C (methane) ⇌ CC(C)(C)CC(O)CO + CC1CO1 (methyloxirane)	exchange of groups with methane	0.302	0.161
CC(C)(C)CC(O)C(O)C1CO1 + C (methane) ⇌ CC(C)(C)C (neopentane) + CC(O)C(O)C1CO1	exchange of groups with methane	0.013	-0.033
CC(C)(C)CC(O)C(O)C1CO1 ⇌ CC(C)(C)CC(=O)C(O)C1CO1 + [H][H] (hydrogen)	loss of hydrogen from the alcohol	0.624	0.220
CC(C)(C)CC(O)C(O)C1CO1 ⇌ CC(C)(C)CC(O)=CC1CO1 + O (water)	loss of water	0.144	-0.369
CC(C)(C)CC(O)C(O)C1CO1 ⇌ CC(C)(C)C=CC(O)C1CO1 + O (water)	loss of water	0.458	-0.070
CC(C)(C)CC(O)C(O)C1CO1 + ClCl (chlorine) ⇌ CC(C)(C)CC(O)(Cl)C(O)C1CO1 + Cl (hydrogen chloride)	chlorination of a saturated carbon	-1.399	-1.361
CC(C)(C)CC(O)C(O)C1CO1 + ClCl (chlorine) ⇌ CC(C)(C)C(Cl)C(O)C(O)C1CO1 + Cl (hydrogen chloride)	chlorination of a saturated carbon	-1.290	-1.282